Relaxed molecules: calculated positions (Å); atoms in the order of the SMILES, hydrogens last

OB(O)/C(=C/c1cccs1)C1CC1

atom x y z
O1 1.629 1.304 -2.915
B2 1.961 0.652 -1.764
O3 3.284 0.408 -1.523
C4 0.833 0.195 -0.781
C5 -0.448 0.424 -1.147
C6 -1.674 0.027 -0.478
C7 -1.931 -0.930 0.478
C8 -3.301 -1.015 0.829
C9 -4.076 -0.122 0.138
S10 -3.143 0.809 -0.944
C11 1.218 -0.502 0.483
C12 2.203 0.165 1.422
C13 0.762 0.014 1.816
H14 2.407 1.524 -3.431
H15 3.413 -0.023 -0.677
H16 -0.593 0.978 -2.070
H17 -1.165 -1.564 0.895
H18 -3.698 -1.704 1.557
H19 -5.138 0.031 0.214
H20 1.317 -1.580 0.409
H21 2.934 -0.449 1.928
H22 2.537 1.160 1.165
H23 0.522 -0.703 2.587
H24 0.147 0.902 1.809

Bonds of each atom but hydrogen, with their lengths:
O1: B2 1.364, H14 0.959
B2: O1 1.364, O3 1.367, C4 1.564
O3: B2 1.367, H15 0.958
C4: B2 1.564, C5 1.352, C11 1.494
C5: C4 1.352, C6 1.452, H16 1.086
C6: C5 1.452, C7 1.377, S10 1.728
C7: C6 1.377, C8 1.417, H17 1.078
C8: C7 1.417, C9 1.370, H18 1.078
C9: C8 1.370, S10 1.705, H19 1.076
S10: C6 1.728, C9 1.705
C11: C4 1.494, C12 1.516, C13 1.500, H20 1.085
C12: C11 1.516, C13 1.502, H21 1.080, H22 1.081
C13: C11 1.500, C12 1.502, H23 1.080, H24 1.080

N#Cc1ccc(CC=C=COC(F)(F)F)cc1

atom x y z
N1 -1.701 -2.098 4.489
C2 -1.616 -1.595 3.450
C3 -1.514 -0.974 2.160
C4 -1.018 0.325 2.049
C5 -0.930 0.920 0.798
C6 -1.332 0.237 -0.348
C7 -1.187 0.866 -1.702
C8 0.149 0.586 -2.350
C9 1.123 -0.077 -1.784
C10 2.072 -0.779 -1.231
O11 3.117 -0.298 -0.444
C12 3.235 1.034 -0.272
F13 4.304 1.241 0.473
F14 3.387 1.687 -1.421
F15 2.182 1.564 0.351
C16 -1.826 -1.062 -0.222
C17 -1.922 -1.670 1.021
H18 -0.705 0.857 2.935
H19 -0.539 1.925 0.711
H20 -1.973 0.508 -2.370
H21 -1.313 1.949 -1.630
H22 0.293 0.977 -3.351
H23 2.158 -1.849 -1.325
H24 -2.139 -1.601 -1.107
H25 -2.307 -2.673 1.116

Bonds of each atom but hydrogen, with their lengths:
N1: C2 1.157
C2: N1 1.157, C3 1.435
C3: C2 1.435, C4 1.395, C17 1.396
C4: C3 1.395, C5 1.388, H18 1.080
C5: C4 1.388, C6 1.393, H19 1.082
C6: C5 1.393, C7 1.500, C16 1.395
C7: C6 1.500, C8 1.511, H20 1.092, H21 1.093
C8: C7 1.511, C9 1.307, H22 1.084
C9: C8 1.307, C10 1.304
C10: C9 1.304, O11 1.394, H23 1.078
O11: C10 1.394, C12 1.348
C12: O11 1.348, F13 1.319, F14 1.330, F15 1.333
F13: C12 1.319
F14: C12 1.330
F15: C12 1.333
C16: C6 1.395, C17 1.387, H24 1.082
C17: C3 1.396, C16 1.387, H25 1.079

NC/C=C\OC(F)(F)F

atom x y z
N1 0.109 -2.587 0.820
C2 -0.730 -1.445 0.455
C3 -0.203 -0.218 1.124
C4 0.044 0.942 0.529
O5 -0.241 1.115 -0.823
C6 0.424 2.112 -1.431
F7 0.044 2.145 -2.693
F8 1.746 1.940 -1.387
F9 0.169 3.302 -0.881
H10 1.031 -2.480 0.418
H11 -0.279 -3.441 0.440
H12 -1.735 -1.646 0.829
H13 -0.810 -1.274 -0.620
H14 0.007 -0.280 2.182
H15 0.427 1.816 1.035

Bonds of each atom but hydrogen, with their lengths:
N1: C2 1.463, H10 1.012, H11 1.012
C2: N1 1.463, C3 1.494, H12 1.091, H13 1.091
C3: C2 1.494, C4 1.327, H14 1.080
C4: C3 1.327, O5 1.393, H15 1.080
O5: C4 1.393, C6 1.344
C6: O5 1.344, F7 1.318, F8 1.334, F9 1.336
F7: C6 1.318
F8: C6 1.334
F9: C6 1.336

COC/C=C\[C@@H]1C[C@@H]1c1cccs1

atom x y z
C1 -0.670 -1.495 -2.874
O2 0.476 -2.318 -2.867
C3 1.541 -1.741 -2.130
C4 1.265 -1.737 -0.658
C5 1.088 -0.665 0.121
C6 1.153 0.746 -0.296
C7 1.600 1.780 0.707
C8 0.161 1.741 0.299
C9 -0.872 1.291 1.254
C10 -0.854 1.320 2.621
C11 -2.035 0.784 3.207
C12 -2.932 0.356 2.271
S13 -2.342 0.596 0.681
H14 -0.447 -0.521 -3.321
H15 -1.420 -1.999 -3.478
H16 -1.063 -1.336 -1.867
H17 1.742 -0.731 -2.503
H18 2.411 -2.358 -2.349
H19 1.167 -2.718 -0.207
H20 0.863 -0.828 1.169
H21 1.416 0.940 -1.325
H22 2.206 2.601 0.357
H23 1.845 1.416 1.693
H24 -0.157 2.513 -0.390
H25 -0.027 1.721 3.187
H26 -2.211 0.724 4.269
H27 -3.903 -0.080 2.431

Bonds of each atom but hydrogen, with their lengths:
C1: O2 1.411, H14 1.095, H15 1.087, H16 1.093
O2: C1 1.411, C3 1.418
C3: O2 1.418, C4 1.498, H17 1.095, H18 1.089
C4: C3 1.498, C5 1.337, H19 1.084
C5: C4 1.337, C6 1.473, H20 1.084
C6: C5 1.473, C7 1.508, C8 1.526, H21 1.080
C7: C6 1.508, C8 1.496, H22 1.079, H23 1.079
C8: C6 1.526, C7 1.496, C9 1.477, H24 1.083
C9: C8 1.477, C10 1.367, S13 1.724
C10: C9 1.367, C11 1.423, H25 1.079
C11: C10 1.423, C12 1.365, H26 1.078
C12: C11 1.365, S13 1.713, H27 1.076
S13: C9 1.724, C12 1.713

CC#C[C@@H](N)Cc1ccc(C#N)cc1

atom x y z
C1 -1.596 -3.147 -1.711
C2 -0.729 -1.980 -1.838
C3 -0.015 -1.012 -1.946
C4 0.822 0.192 -2.067
N5 0.060 1.427 -2.256
C6 1.757 0.347 -0.853
C7 1.015 0.591 0.430
C8 0.582 -0.477 1.217
C9 -0.132 -0.258 2.385
C10 -0.423 1.048 2.783
C11 -1.160 1.280 3.991
N12 -1.758 1.468 4.966
C13 0.005 2.126 2.008
C14 0.720 1.892 0.842
H15 -1.084 -4.046 -2.050
H16 -2.498 -3.024 -2.309
H17 -1.894 -3.296 -0.675
H18 1.461 0.076 -2.944
H19 -0.616 1.519 -1.506
H20 -0.477 1.360 -3.112
H21 2.360 -0.556 -0.765
H22 2.419 1.187 -1.062
H23 0.806 -1.489 0.908
H24 -0.461 -1.087 2.995
H25 -0.218 3.134 2.326
H26 1.055 2.726 0.240

Bonds of each atom but hydrogen, with their lengths:
C1: C2 1.459, H15 1.089, H16 1.089, H17 1.088
C2: C1 1.459, C3 1.208
C3: C2 1.208, C4 1.471
C4: C3 1.471, N5 1.463, C6 1.540, H18 1.091
N5: C4 1.463, H19 1.014, H20 1.013
C6: C4 1.540, C7 1.502, H21 1.089, H22 1.090
C7: C6 1.502, C8 1.396, C14 1.396
C8: C7 1.396, C9 1.386, H23 1.082
C9: C8 1.386, C10 1.396, H24 1.081
C10: C9 1.396, C11 1.434, C13 1.395
C11: C10 1.434, N12 1.159
N12: C11 1.159
C13: C10 1.395, C14 1.388, H25 1.080
C14: C7 1.396, C13 1.388, H26 1.082

C=C(S)/C=C\CCl

atom x y z
C1 -0.314 -0.464 -1.746
C2 0.616 -0.750 -0.827
S3 1.460 -2.304 -0.896
C4 1.076 0.199 0.197
C5 0.286 0.886 1.031
C6 -1.196 0.778 1.090
Cl7 -1.971 2.191 0.289
H8 -0.626 -1.200 -2.473
H9 -0.748 0.525 -1.792
H10 1.640 -2.439 0.422
H11 2.150 0.313 0.286
H12 0.745 1.575 1.729
H13 -1.555 0.793 2.115
H14 -1.561 -0.105 0.578

Bonds of each atom but hydrogen, with their lengths:
C1: C2 1.338, H8 1.081, H9 1.081
C2: C1 1.338, S3 1.770, C4 1.470
S3: C2 1.770, H10 1.337
C4: C2 1.470, C5 1.339, H11 1.084
C5: C4 1.339, C6 1.487, H12 1.083
C6: C5 1.487, Cl7 1.800, H13 1.086, H14 1.084
Cl7: C6 1.800